Calculated positions (Å), relaxed positions (Å), forces (eV/Å, ±0.009) and work on the way back, half of force times distance (eV), distorted molecules. Atoms in the order of the SMILES, hydrogens last

# N=C(CCCl)C(=O)O

atom,x (Å),y (Å),z (Å),x0 (Å),y0 (Å),z0 (Å),Fx (eV/Å),Fy (eV/Å),Fz (eV/Å),work (eV)
N1,0.639,-1.179,1.246,0.700,-1.155,1.305,-8.519,5.741,3.387,-0.091
C2,-0.196,-0.367,0.534,-0.080,-0.528,0.522,5.939,-4.526,0.658,0.705
C3,0.053,-0.362,-0.961,-0.012,-0.452,-0.973,-2.656,-7.088,-0.384,0.408
C4,0.626,0.773,-1.491,0.512,0.892,-1.453,-3.793,7.404,-1.870,0.621
Cl5,2.156,1.109,-0.984,2.199,1.142,-0.921,3.747,0.377,1.015,0.119
C6,-1.315,0.326,1.235,-1.191,0.255,1.195,11.444,-8.610,7.397,0.867
O7,-2.064,0.851,0.671,-1.998,0.890,0.570,-11.531,8.241,-7.005,0.134
O8,-1.195,0.059,2.556,-1.186,0.173,2.521,-1.774,1.346,0.244,0.064
H9,1.306,-1.507,0.746,1.438,-1.645,0.805,5.381,-2.831,-4.495,0.418
H10,-1.017,-0.606,-1.329,-1.018,-0.575,-1.377,1.629,0.729,-0.208,0.015
H11,0.743,-1.355,-1.402,0.625,-1.252,-1.348,-1.941,2.383,1.848,0.287
H12,-0.043,1.674,-1.032,-0.078,1.712,-1.059,1.264,-1.604,-0.979,-0.039
H13,0.517,1.046,-2.565,0.518,0.935,-2.538,0.155,-1.130,0.540,0.070
H14,-0.433,-0.506,2.681,-0.428,-0.394,2.752,0.656,-0.431,-0.145,-0.028

Sum of the work: 3.551 eV. Energy above the relaxed shape: 3.472 eV

# O=[N+]([O-])c1ccc(COO)cc1

atom,x (Å),y (Å),z (Å),x0 (Å),y0 (Å),z0 (Å),Fx (eV/Å),Fy (eV/Å),Fz (eV/Å),work (eV)
O1,-3.300,1.199,-1.865,-3.394,1.109,-1.859,-2.817,-3.302,-2.371,0.274
N2,-2.445,1.799,-1.358,-2.482,1.730,-1.334,0.791,4.316,2.326,-0.136
O3,-2.650,3.074,-1.175,-2.458,2.942,-1.182,2.647,-2.782,0.321,0.437
C4,-1.297,0.943,-0.838,-1.327,0.961,-0.849,-7.333,-3.005,-3.185,0.100
C5,-1.375,-0.498,-0.972,-1.334,-0.419,-0.999,-13.778,8.196,-6.044,0.123
C6,-0.399,-1.071,-0.675,-0.236,-1.135,-0.547,17.012,-10.584,7.177,2.184
C7,0.921,-0.414,0.194,0.847,-0.481,0.044,-7.827,2.573,-4.880,0.569
C8,2.128,-0.933,0.471,2.017,-1.279,0.547,-10.353,-14.119,-2.220,2.933
O9,1.805,-2.004,1.632,1.691,-2.060,1.687,0.484,3.156,0.171,-0.111
O10,1.422,-0.965,2.708,1.477,-1.121,2.770,-3.105,-2.665,-0.190,0.117
C11,0.624,0.937,0.209,0.818,0.903,0.184,21.589,-9.194,7.997,2.150
C12,-0.351,1.399,-0.174,-0.272,1.640,-0.264,-11.918,18.423,-4.975,1.973
H13,-2.256,-0.944,-1.566,-2.178,-0.901,-1.465,1.495,0.677,1.154,0.131
H14,-0.199,-2.187,-0.743,-0.217,-2.210,-0.653,-0.646,1.427,-0.220,-0.020
H15,2.954,-0.744,0.621,2.864,-0.631,0.778,14.030,5.766,3.158,-0.058
H16,2.442,-2.011,-0.160,2.325,-2.026,-0.185,-1.169,2.874,0.266,0.044
H17,0.427,-1.309,2.740,0.515,-1.143,2.839,2.968,1.420,0.314,0.264
H18,1.594,1.483,0.416,1.653,1.409,0.651,-1.586,0.169,0.408,-0.005
H19,-0.318,2.687,-0.316,-0.314,2.713,-0.167,-0.486,-3.344,0.794,0.015

Sum of the work: 10.984 eV. Energy above the relaxed shape: 11.102 eV